# Proton affinities, computed (isolated molecules, 298.15 K, machine-learned potential, ±0.4 kcal/mol)

## C=CC(=C)C(N)=O

ion formed: atom, proton affinity (kcal/mol)
- C=CC(=C)C(N)=[OH+]: O, 211.0

## C=CC(=C)C1CO1

- C=CC(=C)C1C[OH+]1: O, 192.1

## C=CC(=C)C=CN(C)C

- C=CC(=C)C=C[NH+](C)C: N, 222.9

## C=CC(=C)C=O

- C=CC(=C)C=[OH+]: O, 193.9

## C=CC(=C)CC#N

- C=CC(=C)CC#[NH+]: N, 190.5